Relaxed molecules: calculated positions (Å); atoms in the order of the SMILES, hydrogens last

atom x y z
C1 -2.184 -2.299 -2.726
C2 -1.605 -1.312 -1.761
O3 -2.081 -1.006 -0.701
O4 -0.453 -0.791 -2.257
C5 0.218 0.139 -1.461
C6 0.333 1.437 -1.927
C7 1.012 2.363 -1.145
C8 1.532 1.993 0.091
C9 1.412 0.682 0.549
C10 1.837 0.297 1.940
C11 0.658 0.399 2.929
C12 -0.464 -0.470 2.421
O13 -0.430 -1.676 2.412
O14 -1.463 0.246 1.891
C15 0.775 -0.258 -0.259
H16 -2.406 -1.797 -3.666
H17 -3.086 -2.726 -2.306
H18 -1.454 -3.079 -2.931
H19 -0.102 1.707 -2.878
H20 1.118 3.381 -1.492
H21 2.030 2.729 0.708
H22 2.205 -0.728 1.949
H23 2.641 0.948 2.284
H24 0.320 1.429 3.011
H25 0.967 0.034 3.907
H26 -1.997 -0.355 1.348
H27 0.664 -1.282 0.073

Bonds of each atom but hydrogen, with their lengths:
C1: C2 1.497, H16 1.089, H17 1.083, H18 1.088
C2: C1 1.497, O3 1.202, O4 1.358
O3: C2 1.202
O4: C2 1.358, C5 1.396
C5: O4 1.396, C6 1.384, C15 1.383
C6: C5 1.384, C7 1.389, H19 1.080
C7: C6 1.389, C8 1.391, H20 1.081
C8: C7 1.391, C9 1.394, H21 1.082
C9: C8 1.394, C10 1.505, C15 1.394
C10: C9 1.505, C11 1.542, H22 1.089, H23 1.090
C11: C10 1.542, C12 1.507, H24 1.087, H25 1.089
C12: C11 1.507, O13 1.207, O14 1.338
O13: C12 1.207
O14: C12 1.338, H26 0.970
C15: C5 1.383, C9 1.394, H27 1.082

Double bonds: C2=O3, C12=O13
Aromatic bonds: C5:C6, C5:C15, C6:C7, C7:C8, C8:C9, C9:C15

SMILES: CC(=O)Oc1cccc(CCC(=O)O)c1

---

atom x y z
C1 0.589 -3.967 0.825
O2 0.119 -2.669 1.214
C3 0.197 -1.737 0.262
O4 0.657 -1.952 -0.837
C5 -0.364 -0.417 0.716
C6 0.092 0.735 -0.167
O7 -0.348 0.544 -1.506
C8 -0.454 2.062 0.323
C9 -0.035 3.235 -0.550
O10 -0.718 3.276 -1.786
H11 0.464 -4.593 1.700
H12 1.633 -3.916 0.530
H13 0.000 -4.344 -0.007
H14 -0.082 -0.255 1.756
H15 -1.453 -0.493 0.680
H16 1.188 0.778 -0.154
H17 0.028 -0.296 -1.796
H18 -1.545 2.017 0.359
H19 -0.090 2.225 1.341
H20 -0.266 4.172 -0.045
H21 1.050 3.204 -0.705
H22 -0.663 2.388 -2.154

Bonds of each atom but hydrogen, with their lengths:
C1: O2 1.434, H11 1.083, H12 1.086, H13 1.087
O2: C1 1.434, C3 1.335
C3: O2 1.335, O4 1.211, C5 1.504
O4: C3 1.211
C5: C3 1.504, C6 1.521, H14 1.090, H15 1.092
C6: C5 1.521, O7 1.422, C8 1.516, H16 1.097
O7: C6 1.422, H17 0.965
C8: C6 1.516, C9 1.521, H18 1.093, H19 1.093
C9: C8 1.521, O10 1.413, H20 1.089, H21 1.096
O10: C9 1.413, H22 0.963

Double bond: C3=O4

SMILES: COC(=O)C[C@@H](O)CCO

---

atom x y z
C1 0.188 -1.546 -4.059
C2 -0.299 -0.905 -2.800
O3 -1.299 -1.184 -2.196
O4 0.556 0.068 -2.394
C5 0.223 0.651 -1.151
C6 0.580 -0.314 -0.039
O7 1.082 -1.383 -0.185
O8 0.306 0.093 1.245
N9 -0.227 1.394 1.307
C10 -0.511 1.750 2.500
C11 -0.395 1.069 3.840
N12 0.058 -0.198 3.896
O13 -0.727 1.719 4.814
H14 -0.573 -2.218 -4.441
H15 0.434 -0.785 -4.796
H16 1.097 -2.102 -3.837
H17 0.809 1.559 -1.058
H18 -0.833 0.902 -1.094
H19 -0.916 2.750 2.572
H20 0.118 -0.622 4.804
H21 0.329 -0.698 3.072

Bonds of each atom but hydrogen, with their lengths:
C1: C2 1.494, H14 1.085, H15 1.088, H16 1.088
C2: C1 1.494, O3 1.201, O4 1.357
O3: C2 1.201
O4: C2 1.357, C5 1.413
C5: O4 1.413, C6 1.515, H17 1.085, H18 1.087
C6: C5 1.515, O7 1.190, O8 1.375
O7: C6 1.190
O8: C6 1.375, N9 1.407
N9: O8 1.407, C10 1.277
C10: N9 1.277, C11 1.508, H19 1.081
C11: C10 1.508, N12 1.347, O13 1.217
N12: C11 1.347, H20 1.004, H21 1.001
O13: C11 1.217

Double bonds: C2=O3, C6=O7, N9=C10, C11=O13

SMILES: CC(=O)OCC(=O)O/N=C\C(N)=O

---

atom x y z
C1 1.799 -0.924 1.986
O2 1.223 0.021 2.877
C3 0.742 1.159 2.206
C4 -0.547 0.863 1.477
C5 -0.676 0.985 0.185
C6 -0.741 1.068 -1.118
S7 -0.238 -0.308 -2.100
C8 -1.764 -0.948 -2.716
O9 0.498 0.216 -3.211
O10 0.340 -1.296 -1.240
H11 1.088 -1.257 1.229
H12 2.669 -0.492 1.483
H13 2.115 -1.768 2.591
H14 1.485 1.545 1.501
H15 0.559 1.910 2.972
H16 -1.383 0.511 2.069
H17 -1.033 1.956 -1.661
H18 -2.266 -0.175 -3.290
H19 -1.499 -1.784 -3.359
H20 -2.370 -1.282 -1.879

Bonds of each atom but hydrogen, with their lengths:
C1: O2 1.421, H11 1.091, H12 1.094, H13 1.085
O2: C1 1.421, C3 1.406
C3: O2 1.406, C4 1.510, H14 1.095, H15 1.088
C4: C3 1.510, C5 1.304, H16 1.083
C5: C4 1.304, C6 1.307
C6: C5 1.307, S7 1.764, H17 1.081
S7: C6 1.764, C8 1.766, O9 1.432, O10 1.432
C8: S7 1.766, H18 1.086, H19 1.087, H20 1.086
O9: S7 1.432
O10: S7 1.432

Double bonds: C4=C5, C5=C6, S7=O9, S7=O10

SMILES: COCC=C=CS(C)(=O)=O

---

atom x y z
O1 -1.513 -1.093 0.688
C2 -0.673 -1.047 1.543
O3 -0.619 -1.884 2.592
C4 0.465 -0.057 1.598
C5 0.374 0.915 0.451
O6 -0.140 1.984 0.451
O7 1.018 0.337 -0.624
O8 0.990 1.227 -1.747
C9 0.117 0.670 -2.657
F10 -1.104 0.558 -2.175
F11 0.124 1.501 -3.678
F12 0.517 -0.526 -3.056
H13 -1.369 -2.487 2.503
H14 0.405 0.503 2.529
H15 1.406 -0.604 1.581

Bonds of each atom but hydrogen, with their lengths:
O1: C2 1.199
C2: O1 1.199, O3 1.343, C4 1.509
O3: C2 1.343, H13 0.966
C4: C2 1.509, C5 1.506, H14 1.088, H15 1.089
C5: C4 1.506, O6 1.186, O7 1.380
O6: C5 1.186
O7: C5 1.380, O8 1.433
O8: O7 1.433, C9 1.379
C9: O8 1.379, F10 1.317, F11 1.316, F12 1.323
F10: C9 1.317
F11: C9 1.316
F12: C9 1.323

Double bonds: O1=C2, C5=O6

SMILES: O=C(O)CC(=O)OOC(F)(F)F

---

atom x y z
C1 -0.743 1.758 -1.811
N2 -0.164 0.424 -1.720
C3 -0.327 -0.262 -0.656
C4 0.282 -1.638 -0.674
S5 1.687 -1.830 0.454
C6 2.815 -0.645 -0.297
C7 -1.067 0.217 0.583
C8 -1.711 -0.915 1.378
C9 -0.148 1.040 1.494
H10 -1.817 1.688 -1.995
H11 -0.592 2.366 -0.918
H12 -0.295 2.271 -2.658
H13 -0.435 -2.396 -0.363
H14 0.607 -1.853 -1.690
H15 3.041 -0.929 -1.321
H16 3.729 -0.663 0.293
H17 2.396 0.358 -0.281
H18 -1.867 0.872 0.231
H19 -2.290 -0.501 2.202
H20 -2.384 -1.512 0.761
H21 -0.954 -1.574 1.803
H22 -0.726 1.476 2.309
H23 0.624 0.401 1.921
H24 0.342 1.850 0.954

Bonds of each atom but hydrogen, with their lengths:
C1: N2 1.457, H10 1.092, H11 1.091, H12 1.087
N2: C1 1.457, C3 1.276
C3: N2 1.276, C4 1.505, C7 1.521
C4: C3 1.505, S5 1.812, H13 1.089, H14 1.088
S5: C4 1.812, C6 1.800
C6: S5 1.800, H15 1.086, H16 1.088, H17 1.087
C7: C3 1.521, C8 1.526, C9 1.534, H18 1.092
C8: C7 1.526, H19 1.089, H20 1.091, H21 1.090
C9: C7 1.534, H22 1.090, H23 1.089, H24 1.090

Double bond: N2=C3

SMILES: C/N=C(/CSC)C(C)C

---

atom x y z
C1 0.801 -2.530 2.533
C2 -0.135 -1.709 2.062
C3 -0.124 -1.080 0.701
O4 -0.411 0.324 0.924
C5 -0.985 0.965 -0.106
O6 -1.303 0.439 -1.140
C7 -1.146 2.434 0.193
C8 -2.199 3.062 -0.695
C9 -3.568 2.526 -0.381
O10 -3.836 1.790 0.533
O11 -4.495 2.983 -1.244
C12 1.162 -1.231 -0.063
C13 2.305 -0.539 0.336
C14 3.497 -0.696 -0.358
C15 3.559 -1.553 -1.453
C16 2.422 -2.245 -1.855
C17 1.226 -2.078 -1.165
H18 0.702 -2.971 3.515
H19 1.677 -2.784 1.954
H20 -1.007 -1.470 2.658
H21 -0.943 -1.486 0.105
H22 -0.176 2.904 0.019
H23 -1.385 2.553 1.247
H24 -2.227 4.144 -0.565
H25 -1.995 2.868 -1.747
H26 -5.335 2.595 -0.968
H27 2.254 0.121 1.192
H28 4.378 -0.154 -0.044
H29 4.488 -1.676 -1.992
H30 2.462 -2.904 -2.711
H31 0.335 -2.600 -1.487

Bonds of each atom but hydrogen, with their lengths:
C1: C2 1.331, H18 1.081, H19 1.080
C2: C1 1.331, C3 1.499, H20 1.083
C3: C2 1.499, O4 1.450, C12 1.503, H21 1.091
O4: C3 1.450, C5 1.342
C5: O4 1.342, O6 1.203, C7 1.508
O6: C5 1.203
C7: C5 1.508, C8 1.514, H22 1.092, H23 1.087
C8: C7 1.514, C9 1.503, H24 1.090, H25 1.089
C9: C8 1.503, O10 1.204, O11 1.346
O10: C9 1.204
O11: C9 1.346, H26 0.966
C12: C3 1.503, C13 1.394, C17 1.391
C13: C12 1.394, C14 1.388, H27 1.082
C14: C13 1.388, C15 1.392, H28 1.081
C15: C14 1.392, C16 1.390, H29 1.081
C16: C15 1.390, C17 1.391, H30 1.081
C17: C12 1.391, C16 1.391, H31 1.082

Double bonds: C1=C2, C5=O6, C9=O10
Aromatic bonds: C12:C13, C12:C17, C13:C14, C14:C15, C15:C16, C16:C17

SMILES: C=C[C@@H](OC(=O)CCC(=O)O)c1ccccc1

---

atom x y z
C1 0.355 0.613 2.116
C2 -0.798 0.891 1.503
C3 -0.985 1.032 0.055
C4 -0.397 0.290 -0.896
P5 0.706 -1.136 -0.644
C6 0.314 -2.032 -2.200
C7 2.295 -0.365 -1.175
C8 -2.042 1.113 2.318
F9 -2.535 2.346 2.113
F10 -3.008 0.251 1.977
F11 -1.839 0.983 3.629
H12 1.267 0.506 1.550
H13 0.408 0.506 3.188
H14 -1.684 1.803 -0.250
H15 -0.642 0.535 -1.927
H16 -0.694 -2.438 -2.142
H17 1.008 -2.863 -2.315
H18 0.389 -1.384 -3.075
H19 3.045 -1.149 -1.284
H20 2.644 0.335 -0.417
H21 2.194 0.164 -2.123

Bonds of each atom but hydrogen, with their lengths:
C1: C2 1.335, H12 1.079, H13 1.079
C2: C1 1.335, C3 1.467, C8 1.504
C3: C2 1.467, C4 1.342, H14 1.084
C4: C3 1.342, P5 1.820, H15 1.088
P5: C4 1.820, C6 1.838, C7 1.844
C6: P5 1.838, H16 1.088, H17 1.089, H18 1.091
C7: P5 1.844, H19 1.090, H20 1.089, H21 1.090
C8: C2 1.504, F9 1.344, F10 1.339, F11 1.333
F9: C8 1.344
F10: C8 1.339
F11: C8 1.333

Double bonds: C1=C2, C3=C4

SMILES: C=C(/C=C\P(C)C)C(F)(F)F